## Conformers (calculated, gas phase, atoms numbered as in the SMILES, hydrogens last, machine-learned potential, ±0.4 kJ/mol)

### CP(C)[C@H]1CC[C@H](N(N)C#Cc2ccsc2)S[C@H]1C(C)(C)C

conformer	shape	ΔE (kJ/mol)
1	C1-P2-C4-C5 -29°; C6-C7-N8-N9 63°; C7-N8-N9-H35 98°; S17-C18-C19-C20 -77°; P2 on C4 axial; N8 on C7 axial; C19 on C18 equatorial	0.00
2	C1-P2-C4-C5 -30°; C6-C7-N8-N9 59°; C7-N8-N9-H35 97°; S17-C18-C19-C20 -75°; P2 on C4 axial; N8 on C7 axial; C19 on C18 equatorial	0.84
3	C1-P2-C4-C5 37°; C6-C7-N8-N9 175°; C7-N8-N9-H35 -50°; S17-C18-C19-C20 175°; P2 on C4 axial; N8 on C7 axial; C19 on C18 equatorial	2.07
4	C1-P2-C4-C5 38°; C6-C7-N8-N9 68°; C7-N8-N9-H35 -145°; S17-C18-C19-C20 174°; P2 on C4 axial; N8 on C7 axial; C19 on C18 equatorial	2.17
5	C1-P2-C4-C5 72°; C6-C7-N8-N9 170°; C7-N8-N9-H35 74°; S17-C18-C19-C20 -76°; P2 on C4 axial; N8 on C7 axial; C19 on C18 equatorial	7.24

### CP(C)[C@H]1CC[C@H](N(N)C#Cc2ccsc2)S[C@@H]1C(C)(C)C

conformer	shape	ΔE (kJ/mol)
1	C1-P2-C4-C5 159°; C6-C7-N8-N9 63°; C7-N8-N9-H35 -146°; S17-C18-C19-C20 40°; P2 on C4 axial; N8 on C7 axial; C19 on C18 axial	0.00
2	C1-P2-C4-C5 159°; C6-C7-N8-N9 177°; C7-N8-N9-H35 62°; S17-C18-C19-C20 43°; P2 on C4 axial; N8 on C7 axial; C19 on C18 axial	2.24
3	C1-P2-C4-C5 160°; C6-C7-N8-N9 170°; C7-N8-N9-H35 -107°; S17-C18-C19-C20 157°; P2 on C4 axial; N8 on C7 axial; C19 on C18 axial	6.90
4	C1-P2-C4-C5 -55°; C6-C7-N8-N9 177°; C7-N8-N9-H35 66°; S17-C18-C19-C20 50°	9.32
5	C1-P2-C4-C5 159°; C6-C7-N8-N9 171°; C7-N8-N9-H35 74°; S17-C18-C19-C20 159°; P2 on C4 axial; N8 on C7 axial; C19 on C18 axial	9.81